**Proton affinities, computed (isolated molecules, 298.15 K, ±0.5 kcal/mol)**

**C#CCC(=O)N(C)CBr**

ion formed,atom,proton affinity (kcal/mol)
C#CCC(=[OH+])N(C)CBr,O,210.6

**O=CCCCc1ccncc1**

ion formed,atom,proton affinity (kcal/mol)
O=CCCCc1cc[nH+]cc1,N,229.9
[OH+]=CCCCc1ccncc1,O,195.1

**OC1CSCS1**

ion formed,atom,proton affinity (kcal/mol)
OC1C[SH+]CS1,S,196.8
OC1CSC[SH+]1,S,193.8
[OH2+]C1CSCS1,O,190.1